**Computed deprotonation enthalpies of COC(C)(O)C(F)F (isolated molecules, 298.15 K, ±0.02 eV)**

ion formed,atom,deprotonation enthalpy (eV)
COC(C)([O-])C(F)F,O,15.369